Conformers of C=C[C@@H](C#CC)C[C@@H](C=C)c1cccs1 (computed, gas phase, atoms numbered as in the SMILES, hydrogens last, ±0.4 kJ/mol)

conformer: shape, relative energy (kJ/mol)
- 1: C1-C2-C3-C4 -4°; C2-C3-C7-C8 173°; C3-C7-C8-C9 171°; C7-C8-C9-C10 131°; C7-C8-C11-C12 126°, 0.0
- 2: C1-C2-C3-C4 126°; C2-C3-C7-C8 180°; C3-C7-C8-C9 178°; C7-C8-C9-C10 3°; C7-C8-C11-C12 105°, 1.7
- 3: C1-C2-C3-C4 125°; C2-C3-C7-C8 177°; C3-C7-C8-C9 171°; C7-C8-C9-C10 125°; C7-C8-C11-C12 -51°, 3.7
- 4: C1-C2-C3-C4 125°; C2-C3-C7-C8 180°; C3-C7-C8-C9 178°; C7-C8-C9-C10 4°; C7-C8-C11-C12 -75°, 3.8
- 5: C1-C2-C3-C4 -2°; C2-C3-C7-C8 -55°; C3-C7-C8-C9 172°; C7-C8-C9-C10 3°; C7-C8-C11-C12 111°, 7.4